Calculated reaction enthalpies from bond strengths (isolated molecules, 298.15 K, bond dissociation enthalpies in kJ/mol, machine-learned potential, ±2 kJ/mol)

CSc1ccnc(Cl)c1 + O -> CSc1ccnc(Cl)c1O + [H][H]: ΔH 70.1 kJ/mol
  broken: C-H in CSc1ccnc(Cl)c1 476.8, O-H in O 496.4
  formed: C-O in CSc1ccnc(Cl)c1O 467.7, H-H in [H][H] 435.4

CSc1ccnc(NC(C)=O)c1 + Cl -> CCl + CSc1ccnc(NC=O)c1: ΔH 57.1 kJ/mol
  broken: C-C in CSc1ccnc(NC(C)=O)c1 371.3, Cl-H in Cl 431.1
  formed: C-Cl in CCl 349.7, C-H in CSc1ccnc(NC=O)c1 395.6